Electron affinities of radicals, computed (gas phase, 298.15 K, from a machine-learned potential, ±2 kJ/mol)

| radical | anion | electron affinity (kJ/mol) |
| --- | --- | --- |
| [NH]c1cc(CO)[nH]n1 | [NH-]c1cc(CO)[nH]n1 | 137 |
| CC(=O)[CH]C(C)=C=O | CC(=O)[CH-]C(C)=C=O | 159 |
| CC(=O)O[C]1CNC1=O | CC(=O)O[C-]1CNC1=O | 186 |
| [CH2]C(=O)CC(C)=C=O | [CH2-]C(=O)CC(C)=C=O | 204 |
| [CH2]C(=O)CC#CCOC | [CH2-]C(=O)CC#CCOC | 204 |
| [CH2]C(=O)OC1CNC1=O | [CH2-]C(=O)OC1CNC1=O | 205 |
| COCC#C[CH]C(C)=O | COCC#C[CH-]C(C)=O | 217 |
| Nc1cc(C[O])[nH]n1 | Nc1cc(C[O-])[nH]n1 | 243 |
| NC1=N[N]C(CO)=C1 | Nc1cc(CO)[n-]n1 | 245 |
| CSc1cc([S])ccn1 | CSc1cc([S-])ccn1 | 283 |
| CC(=O)OC1C[N]C1=O | CC(=O)OC1C[N-]C1=O | 304 |